Distorted molecules, calculated positions (Å) and forces (kJ/mol/Å, ±0.9). Atoms in the order of the SMILES, hydrogens last

CC(=O)N[C@H]1CC[C@H](N(C)C)CC1

Energy above the relaxed shape: 1008.8 kJ/mol

atom x y z Fx Fy Fz
C1 -1.513 2.802 3.979 1000.6 287.6 -67.3
C2 -0.649 1.805 3.278 118.5 -681.4 286.2
O3 -0.220 0.651 3.894 -161.8 526.2 -202.5
N4 -0.446 1.854 1.979 -354.1 449.3 -275.1
C5 0.029 0.921 1.046 262.4 -232.0 317.0
C6 -1.043 -0.221 0.745 494.9 504.0 -985.7
C7 -0.258 -1.206 -0.135 76.9 -13.1 -148.3
C8 0.057 -0.560 -1.523 -14.6 141.0 360.8
N9 0.517 -1.483 -2.428 423.7 -71.9 -236.6
C10 -0.276 -2.263 -3.255 -801.2 346.6 715.4
C11 1.548 -2.362 -2.109 808.5 82.7 42.7
C12 1.037 0.553 -1.133 324.9 35.6 -339.4
C13 0.550 1.639 -0.154 -954.8 -695.1 -424.2
H14 -0.712 3.281 4.864 -181.6 -126.8 -218.9
H15 -1.647 3.651 3.439 -149.5 204.4 -158.7
H16 -2.100 2.371 4.552 -606.5 -350.6 440.6
H17 -1.091 2.519 1.391 144.4 -87.6 203.7
H18 0.975 0.450 1.904 -225.5 55.6 -307.7
H19 -1.051 -0.588 1.546 -178.7 -519.1 1147.8
H20 -1.908 0.221 0.313 -78.7 -6.2 -23.7
H21 0.768 -1.676 0.260 -246.7 123.0 -29.1
H22 -0.863 -1.956 -0.563 -103.7 -173.8 83.4
H23 -0.884 -0.166 -1.929 17.7 29.7 12.0
H24 -0.679 -3.066 -2.442 -50.3 88.2 -194.2
H25 0.163 -2.839 -3.851 361.5 -356.7 -545.5
H26 -1.111 -1.550 -3.556 63.4 -160.8 -48.4
H27 2.703 -1.705 -1.588 -315.1 -138.9 -134.8
H28 1.498 -3.084 -1.287 -82.3 -27.0 -40.0
H29 2.227 -2.867 -3.086 -250.3 130.9 254.0
H30 2.082 0.153 -0.725 -230.3 31.0 -65.9
H31 1.385 0.980 -2.212 -65.6 -22.5 237.0
H32 -0.398 2.085 -0.790 215.3 -20.1 184.6
H33 1.294 2.148 -0.049 738.3 647.9 160.9

N#CC=C=CCCl

Energy above the relaxed shape: 23.9 kJ/mol

atom x y z Fx Fy Fz
N1 -2.210 1.393 2.691 73.3 -204.6 -330.0
C2 -1.976 0.793 1.678 -100.8 313.1 514.2
C3 -1.721 0.165 0.480 -183.1 -50.2 -171.0
C4 -0.577 -0.328 0.157 210.0 -72.7 -43.9
C5 0.613 -0.778 -0.150 4.2 -86.1 27.3
C6 1.628 0.016 -0.881 15.0 112.7 -13.0
Cl7 2.011 -0.694 -2.458 1.6 -21.0 -22.3
H8 -2.575 0.061 -0.206 40.0 3.7 26.5
H9 0.922 -1.810 0.105 -43.2 63.2 -9.1
H10 2.567 0.133 -0.361 20.6 -47.5 32.4
H11 1.318 1.042 -1.058 -37.6 -10.5 -11.1